# Bond lengths and angles, computed (gas phase, atoms numbered as in the SMILES, hydrogens last)

## O=C(C1CCCCC1)C1CCCCC1

| bond | length (Å) |
| --- | --- |
| O1=C2 | 1.217 |
| C2-C3 | 1.524 |
| C3-C4 | 1.530 |
| C4-C5 | 1.527 |
| C5-C6 | 1.524 |
| C6-C7 | 1.525 |
| C7-C8 | 1.525 |
| C2-C9 | 1.524 |
| C9-C10 | 1.537 |
| C10-C11 | 1.525 |
| C11-C12 | 1.525 |
| C12-C13 | 1.525 |
| C13-C14 | 1.527 |
| C8-C3 | 1.537 |
| C14-C9 | 1.530 |
| C3-H15 | 1.094 |
| C4-H16 | 1.091 |
| C4-H17 | 1.093 |
| C5-H18 | 1.091 |
| C5-H19 | 1.094 |
| C6-H20 | 1.095 |
| C6-H21 | 1.091 |
| C7-H22 | 1.094 |
| C7-H23 | 1.091 |
| C8-H24 | 1.091 |
| C8-H25 | 1.092 |
| C9-H26 | 1.094 |
| C10-H27 | 1.091 |
| C10-H28 | 1.092 |
| C11-H29 | 1.091 |
| C11-H30 | 1.094 |
| C12-H31 | 1.091 |
| C12-H32 | 1.094 |
| C13-H33 | 1.094 |
| C13-H34 | 1.091 |
| C14-H35 | 1.091 |
| C14-H36 | 1.093 |

| angle | value (degrees) |
| --- | --- |
| O1-C2-C3 | 118.2 |
| O1-C2-C9 | 118.2 |
| C3-C2-C9 | 123.6 |
| C2-C3-C4 | 116.6 |
| C2-C3-C8 | 110.7 |
| C4-C3-C8 | 110.8 |
| C3-C4-C5 | 110.2 |
| C4-C5-C6 | 111.3 |
| C5-C6-C7 | 110.9 |
| C6-C7-C8 | 111.1 |
| C7-C8-C3 | 110.5 |
| C2-C9-C10 | 110.6 |
| C2-C9-C14 | 116.6 |
| C10-C9-C14 | 110.8 |

## O=C(C1CCCCC1)[C@H]1NCC[C@H]2CCOC[C@H]21

| bond | length (Å) |
| --- | --- |
| O1=C2 | 1.214 |
| C2-C3 | 1.513 |
| C3-C4 | 1.538 |
| C4-C5 | 1.525 |
| C5-C6 | 1.525 |
| C6-C7 | 1.525 |
| C7-C8 | 1.524 |
| C2-C9 | 1.527 |
| C9-N10 | 1.456 |
| N10-C11 | 1.462 |
| C11-C12 | 1.519 |
| C12-C13 | 1.527 |
| C13-C14 | 1.538 |
| C14-C15 | 1.526 |
| C15-O16 | 1.414 |
| O16-C17 | 1.419 |
| C17-C18 | 1.539 |
| C8-C3 | 1.527 |
| C18-C9 | 1.538 |
| C18-C13 | 1.531 |
| C3-H19 | 1.092 |
| C4-H20 | 1.093 |
| C4-H21 | 1.093 |
| C5-H22 | 1.091 |
| C5-H23 | 1.094 |
| C6-H24 | 1.094 |
| C6-H25 | 1.091 |
| C7-H26 | 1.094 |
| C7-H27 | 1.091 |
| C8-H28 | 1.092 |
| C8-H29 | 1.092 |
| C9-H30 | 1.100 |
| N10-H31 | 1.012 |
| C11-H32 | 1.101 |
| C11-H33 | 1.089 |
| C12-H34 | 1.092 |
| C12-H35 | 1.091 |
| C13-H36 | 1.095 |
| C14-H37 | 1.091 |
| C14-H38 | 1.091 |
| C15-H39 | 1.088 |
| C15-H40 | 1.096 |
| C17-H41 | 1.088 |
| C17-H42 | 1.097 |
| C18-H43 | 1.092 |

| angle | value (degrees) |
| --- | --- |
| O1-C2-C3 | 121.5 |
| O1-C2-C9 | 118.4 |
| C3-C2-C9 | 120.1 |
| C2-C3-C4 | 108.8 |
| C2-C3-C8 | 111.4 |
| C4-C3-C8 | 110.0 |
| C3-C4-C5 | 110.8 |
| C4-C5-C6 | 111.0 |
| C5-C6-C7 | 111.0 |
| C6-C7-C8 | 111.1 |
| C7-C8-C3 | 110.8 |
| C2-C9-N10 | 113.5 |
| C2-C9-C18 | 108.7 |
| N10-C9-C18 | 109.5 |

## O=C(C1CCCCC1)[C@H]1NCC[C@H]2CCOC[C@@H]21

| bond | length (Å) |
| --- | --- |
| O1=C2 | 1.213 |
| C2-C3 | 1.511 |
| C3-C4 | 1.524 |
| C4-C5 | 1.525 |
| C5-C6 | 1.525 |
| C6-C7 | 1.525 |
| C7-C8 | 1.525 |
| C2-C9 | 1.530 |
| C9-N10 | 1.473 |
| N10-C11 | 1.462 |
| C11-C12 | 1.537 |
| C12-C13 | 1.533 |
| C13-C14 | 1.524 |
| C14-C15 | 1.518 |
| C15-O16 | 1.416 |
| O16-C17 | 1.413 |
| C17-C18 | 1.521 |
| C8-C3 | 1.537 |
| C18-C9 | 1.530 |
| C18-C13 | 1.526 |
| C3-H19 | 1.094 |
| C4-H20 | 1.092 |
| C4-H21 | 1.091 |
| C5-H22 | 1.094 |
| C5-H23 | 1.091 |
| C6-H24 | 1.094 |
| C6-H25 | 1.091 |
| C7-H26 | 1.091 |
| C7-H27 | 1.094 |
| C8-H28 | 1.094 |
| C8-H29 | 1.093 |
| C9-H30 | 1.095 |
| N10-H31 | 1.011 |
| C11-H32 | 1.091 |
| C11-H33 | 1.089 |
| C12-H34 | 1.093 |
| C12-H35 | 1.092 |
| C13-H36 | 1.099 |
| C14-H37 | 1.093 |
| C14-H38 | 1.093 |
| C15-H39 | 1.088 |
| C15-H40 | 1.099 |
| C17-H41 | 1.101 |
| C17-H42 | 1.090 |
| C18-H43 | 1.093 |

| angle | value (degrees) |
| --- | --- |
| O1-C2-C3 | 122.2 |
| O1-C2-C9 | 121.8 |
| C3-C2-C9 | 116.0 |
| C2-C3-C4 | 112.2 |
| C2-C3-C8 | 108.0 |
| C4-C3-C8 | 110.5 |
| C3-C4-C5 | 111.0 |
| C4-C5-C6 | 111.2 |
| C5-C6-C7 | 111.0 |
| C6-C7-C8 | 111.0 |
| C7-C8-C3 | 110.9 |
| C2-C9-N10 | 105.4 |
| C2-C9-C18 | 112.8 |
| N10-C9-C18 | 114.2 |

## O=C([C@H]1CCCCN1)[C@]12CCN[C@@H]1COCC2

| bond | length (Å) |
| --- | --- |
| O1=C2 | 1.214 |
| C2-C3 | 1.523 |
| C3-C4 | 1.530 |
| C4-C5 | 1.525 |
| C5-C6 | 1.525 |
| C6-C7 | 1.525 |
| C7-N8 | 1.461 |
| C2-C9 | 1.537 |
| C9-C10 | 1.537 |
| C10-C11 | 1.536 |
| C11-N12 | 1.489 |
| N12-C13 | 1.463 |
| C13-C14 | 1.528 |
| C14-O15 | 1.423 |
| O15-C16 | 1.424 |
| C16-C17 | 1.549 |
| N8-C3 | 1.468 |
| C13-C9 | 1.529 |
| C17-C9 | 1.523 |
| C3-H18 | 1.090 |
| C4-H19 | 1.093 |
| C4-H20 | 1.091 |
| C5-H21 | 1.091 |
| C5-H22 | 1.095 |
| C6-H23 | 1.092 |
| C6-H24 | 1.094 |
| C7-H25 | 1.094 |
| C7-H26 | 1.090 |
| N8-H27 | 1.015 |
| C10-H28 | 1.088 |
| C10-H29 | 1.092 |
| C11-H30 | 1.090 |
| C11-H31 | 1.089 |
| N12-H32 | 1.009 |
| C13-H33 | 1.099 |
| C14-H34 | 1.088 |
| C14-H35 | 1.096 |
| C16-H36 | 1.086 |
| C16-H37 | 1.096 |
| C17-H38 | 1.091 |
| C17-H39 | 1.086 |

| angle | value (degrees) |
| --- | --- |
| O1-C2-C3 | 117.9 |
| O1-C2-C9 | 119.1 |
| C3-C2-C9 | 122.7 |
| C2-C3-C4 | 110.7 |
| C2-C3-N8 | 105.8 |
| C4-C3-N8 | 112.8 |
| C3-C4-C5 | 109.7 |
| C4-C5-C6 | 110.6 |
| C5-C6-C7 | 110.5 |
| C6-C7-N8 | 113.6 |
| C7-N8-C3 | 111.2 |
| C2-C9-C10 | 107.8 |
| C2-C9-C13 | 116.4 |
| C2-C9-C17 | 108.4 |